Geometry of COc1cncc2ccc(N(C)CN)cc12, C12H15N3O (computed, gas phase, Å, at the energy minimum):

Rotational constants (GHz): 0.958, 0.338, 0.262

31
C12H15N3O
C -3.430 -2.129 1.577
O -2.390 -1.405 0.946
C -1.588 -0.667 1.756
C -1.711 -0.582 3.122
N -0.888 0.171 3.906
C 0.067 0.845 3.315
C 0.291 0.832 1.917
C 1.330 1.563 1.297
C 1.513 1.518 -0.057
C 0.661 0.734 -0.893
N 0.845 0.739 -2.271
C 0.043 -0.190 -3.041
C 2.192 0.957 -2.790
N 3.193 -0.047 -2.490
C -0.356 0.005 -0.295
C -0.553 0.056 1.100
H -3.028 -2.854 2.287
H -4.116 -1.457 2.095
H -3.957 -2.649 0.784
H -2.483 -1.119 3.651
H 0.714 1.441 3.949
H 1.987 2.167 1.909
H 2.310 2.101 -0.491
H 0.216 -1.237 -2.764
H -1.015 0.024 -2.908
H 0.282 -0.063 -4.094
H 2.099 1.035 -3.870
H 2.557 1.916 -2.435
H 2.919 -0.952 -2.848
H 3.316 -0.142 -1.490
H -1.022 -0.612 -0.874